Calculated positions (nm), molecules relaxed and distorted. Atoms in the order of the SMILES, hydrogens last

# C=C/C=C\[N+](=O)[O-]

52.9 kJ/mol higher:
atom x y z
C1 -0.1827 -0.1009 -0.1026
C2 -0.0705 -0.0757 -0.0338
C3 -0.0209 0.0602 -0.0228
C4 0.0872 0.1091 0.0392
N5 0.1842 0.0309 0.1134
O6 0.1761 -0.0912 0.1144
O7 0.2704 0.0956 0.1716
H8 -0.2376 -0.0215 -0.1515
H9 -0.2215 -0.2012 -0.1115
H10 -0.0158 -0.1549 0.0143
H11 -0.0932 0.1509 -0.0820
H12 0.1123 0.2137 0.0416

Relaxed:
atom x y z
C1 -0.1827 -0.1009 -0.1026
C2 -0.0705 -0.0757 -0.0338
C3 -0.0209 0.0602 -0.0228
C4 0.0872 0.1091 0.0392
N5 0.1842 0.0309 0.1134
O6 0.1761 -0.0912 0.1144
O7 0.2704 0.0956 0.1716
H8 -0.2376 -0.0215 -0.1515
H9 -0.2215 -0.2012 -0.1115
H10 -0.0158 -0.1549 0.0143
H11 -0.0812 0.1357 -0.0721
H12 0.1123 0.2137 0.0416

# C[Si](C)(C)[C@H](O)/C=C\C#N

Relaxed:
atom x y z
C1 0.1747 0.0765 0.1698
Si2 0.0161 0.0254 0.0872
C3 -0.1251 0.1356 0.1385
C4 -0.0227 -0.1540 0.1195
C5 0.0424 0.0475 -0.1011
O6 0.0750 0.1857 -0.1205
C7 -0.0787 0.0095 -0.1784
C8 -0.1008 -0.1100 -0.2356
C9 -0.0035 -0.2146 -0.2307
N10 0.0760 -0.2989 -0.2259
H11 0.1654 0.0715 0.2785
H12 0.2008 0.1787 0.1425
H13 0.2571 0.0114 0.1404
H14 -0.1390 0.1331 0.2467
H15 -0.2189 0.1045 0.0923
H16 -0.1054 0.2388 0.1094
H17 -0.1156 -0.1841 0.0710
H18 -0.0341 -0.1713 0.2266
H19 0.0565 -0.2194 0.0831
H20 0.1266 -0.0166 -0.1297
H21 0.1024 0.1980 -0.2117
H22 -0.1561 0.0850 -0.1851
H23 -0.1934 -0.1320 -0.2865

96.6 kJ/mol higher:
atom x y z
C1 0.1758 0.0738 0.1720
Si2 0.0178 0.0252 0.0815
C3 -0.1217 0.1356 0.1388
C4 -0.0200 -0.1515 0.1235
C5 0.0384 0.0476 -0.0997
O6 0.0755 0.1891 -0.1219
C7 -0.0807 0.0096 -0.1774
C8 -0.1058 -0.1090 -0.2385
C9 -0.0026 -0.2113 -0.2243
N10 0.0855 -0.2957 -0.2276
H11 0.1675 0.0725 0.2824
H12 0.2021 0.1785 0.1442
H13 0.2555 0.0112 0.1408
H14 -0.1328 0.1299 0.2507
H15 -0.2102 0.1139 0.0910
H16 -0.1119 0.2314 0.1098
H17 -0.1141 -0.1845 0.0655
H18 -0.0345 -0.1681 0.2288
H19 0.0499 -0.2201 0.0865
H20 0.1215 -0.0085 -0.1374
H21 0.1055 0.1884 -0.2136
H22 -0.1630 0.0890 -0.1842
H23 -0.1994 -0.1395 -0.2902

# N#CC[C@H](CC=O)C1CC1

18.4 kJ/mol higher:
atom x y z
N1 -0.2412 -0.2113 -0.0928
C2 -0.1451 -0.1560 -0.1191
C3 -0.0256 -0.0840 -0.1458
C4 0.0272 -0.0109 -0.0197
C5 0.0584 -0.1082 0.0948
C6 0.1685 -0.2079 0.0652
O7 0.2399 -0.2052 -0.0316
C8 -0.0679 0.0960 0.0252
C9 -0.0131 0.2185 0.1011
C10 -0.0670 0.2278 -0.0394
H11 -0.0489 -0.0094 -0.2214
H12 0.0485 -0.1514 -0.1843
H13 0.1223 0.0364 -0.0473
H14 0.0802 -0.0544 0.1833
H15 -0.0306 -0.1660 0.1198
H16 0.1884 -0.2792 0.1448
H17 -0.1662 0.0591 0.0536
H18 0.0956 0.2203 0.1160
H19 -0.0714 0.2613 0.1794
H20 0.0084 0.2407 -0.1169
H21 -0.1603 0.2840 -0.0546

Relaxed:
atom x y z
N1 -0.2441 -0.2135 -0.0916
C2 -0.1477 -0.1556 -0.1187
C3 -0.0244 -0.0818 -0.1462
C4 0.0279 -0.0111 -0.0201
C5 0.0565 -0.1093 0.0927
C6 0.1692 -0.2049 0.0655
O7 0.2386 -0.2022 -0.0334
C8 -0.0679 0.0959 0.0254
C9 -0.0146 0.2144 0.1003
C10 -0.0641 0.2304 -0.0410
H11 -0.0449 -0.0081 -0.2236
H12 0.0501 -0.1514 -0.1842
H13 0.1221 0.0364 -0.0488
H14 0.0826 -0.0548 0.1841
H15 -0.0325 -0.1677 0.1181
H16 0.1875 -0.2802 0.1442
H17 -0.1656 0.0599 0.0554
H18 0.0922 0.2191 0.1164
H19 -0.0743 0.2558 0.1800
H20 0.0102 0.2457 -0.1181
H21 -0.1572 0.2826 -0.0565

# COC/C=C\N(C)Cc1ccncc1

739.0 kJ/mol higher:
atom x y z
C1 0.2566 -0.1890 0.0750
O2 0.2097 -0.1597 -0.0487
C3 0.0639 -0.2095 -0.0564
C4 0.0203 -0.1696 -0.2008
C5 -0.0567 -0.0753 -0.2324
N6 -0.0841 0.0260 -0.1571
C7 -0.1745 0.1332 -0.2056
C8 0.0108 0.0933 -0.0798
C9 -0.0329 0.1029 0.0640
C10 0.0495 0.1726 0.1513
C11 0.0044 0.1926 0.2907
N12 -0.1000 0.1277 0.3336
C13 -0.1632 0.0701 0.2640
C14 -0.1506 0.0522 0.1112
H15 0.2641 -0.3012 0.1066
H16 0.1940 -0.1382 0.1545
H17 0.3640 -0.1515 0.0795
H18 0.0638 -0.3186 -0.0478
H19 0.0245 -0.1605 0.0074
H20 0.0481 -0.2628 -0.2788
H21 -0.0937 -0.0582 -0.3329
H22 -0.2168 0.2054 -0.1443
H23 -0.1271 0.1978 -0.2846
H24 -0.2512 0.0782 -0.2673
H25 0.0386 0.1852 -0.1028
H26 0.1088 0.0390 -0.0741
H27 0.1430 0.2320 0.1293
H28 0.0767 0.2316 0.3727
H29 -0.2660 0.0289 0.2958
H30 -0.2089 0.0065 0.0678

Relaxed:
atom x y z
C1 0.2596 -0.1930 0.0744
O2 0.2076 -0.1625 -0.0531
C3 0.0733 -0.2086 -0.0651
C4 0.0184 -0.1801 -0.2006
C5 -0.0545 -0.0725 -0.2349
N6 -0.0859 0.0375 -0.1564
C7 -0.1745 0.1358 -0.2155
C8 0.0149 0.0947 -0.0696
C9 -0.0286 0.1098 0.0742
C10 0.0513 0.1802 0.1641
C11 0.0112 0.1909 0.2964
N12 -0.1015 0.1374 0.3446
C13 -0.1773 0.0704 0.2578
C14 -0.1457 0.0539 0.1233
H15 0.2592 -0.3008 0.0923
H16 0.2015 -0.1443 0.1535
H17 0.3620 -0.1566 0.0774
H18 0.0715 -0.3166 -0.0467
H19 0.0118 -0.1613 0.0124
H20 0.0349 -0.2538 -0.2779
H21 -0.0981 -0.0695 -0.3341
H22 -0.2178 0.1972 -0.1367
H23 -0.1220 0.2018 -0.2858
H24 -0.2558 0.0860 -0.2677
H25 0.0431 0.1938 -0.1074
H26 0.1048 0.0332 -0.0733
H27 0.1438 0.2262 0.1317
H28 0.0722 0.2451 0.3676
H29 -0.2684 0.0275 0.2976
H30 -0.2109 -0.0019 0.0575

# CC(=O)CC1=C[C@H](N)C1

Relaxed:
atom x y z
C1 -0.1227 -0.0583 -0.2345
C2 -0.0353 0.0613 -0.2073
O3 -0.0700 0.1742 -0.2335
C4 0.0986 0.0332 -0.1409
C5 0.0780 0.0121 0.0053
C6 0.0977 -0.0904 0.0897
C7 0.0531 -0.0129 0.2117
N8 -0.0555 -0.0723 0.2867
C9 0.0256 0.1060 0.1122
H10 -0.2205 -0.0261 -0.2685
H11 -0.0758 -0.1205 -0.3109
H12 -0.1315 -0.1191 -0.1445
H13 0.1447 -0.0554 -0.1848
H14 0.1624 0.1199 -0.1579
H15 0.1344 -0.1914 0.0775
H16 0.1343 0.0097 0.2810
H17 -0.1349 -0.0887 0.2261
H18 -0.0862 -0.0104 0.3605
H19 0.0834 0.1972 0.1281
H20 -0.0801 0.1314 0.1039

195.5 kJ/mol higher:
atom x y z
C1 -0.1321 -0.0558 -0.2344
C2 -0.0319 0.0641 -0.2052
O3 -0.0680 0.1755 -0.2453
C4 0.0914 0.0435 -0.1427
C5 0.0741 0.0087 0.0026
C6 0.0972 -0.0853 0.0790
C7 0.0516 -0.0165 0.2148
N8 -0.0582 -0.0769 0.2822
C9 0.0221 0.1089 0.1017
H10 -0.2191 -0.0195 -0.2603
H11 -0.0764 -0.1169 -0.3098
H12 -0.1317 -0.1220 -0.1456
H13 0.1496 -0.0530 -0.1885
H14 0.1635 0.1244 -0.1563
H15 0.1288 -0.1884 0.0784
H16 0.1277 0.0168 0.2819
H17 -0.1298 -0.0912 0.2257
H18 -0.0787 -0.0066 0.3530
H19 0.0848 0.1911 0.1252
H20 -0.0843 0.1312 0.1022

# O=C(/C=C\O)CCCO

191.8 kJ/mol higher:
atom x y z
O1 0.0600 -0.0254 -0.1415
C2 0.0689 -0.0406 -0.0152
C3 0.0674 -0.1824 0.0247
C4 0.0302 -0.2783 -0.0565
O5 0.0098 -0.2719 -0.1718
C6 0.0960 0.0741 0.0646
C7 -0.0392 0.1309 0.1060
C8 -0.1334 0.1678 -0.0077
O9 -0.0674 0.2376 -0.0998
H10 0.0767 -0.1911 0.1390
H11 0.0269 -0.3781 -0.0091
H12 0.0194 -0.1844 -0.2017
H13 0.1545 0.0370 0.1521
H14 0.1507 0.1445 0.0117
H15 -0.0112 0.2264 0.1749
H16 -0.0903 0.0680 0.1869
H17 -0.2117 0.2267 0.0367
H18 -0.1727 0.0797 -0.0488
H19 -0.0142 0.1766 -0.1507

Relaxed:
atom x y z
O1 0.0527 -0.0248 -0.1449
C2 0.0691 -0.0456 -0.0233
C3 0.0602 -0.1787 0.0315
C4 0.0336 -0.2845 -0.0493
O5 0.0143 -0.2760 -0.1794
C6 0.0936 0.0709 0.0685
C7 -0.0385 0.1343 0.1148
C8 -0.1325 0.1669 -0.0007
O9 -0.0689 0.2402 -0.1035
H10 0.0750 -0.1950 0.1371
H11 0.0262 -0.3855 -0.0112
H12 0.0236 -0.1799 -0.2017
H13 0.1516 0.0391 0.1550
H14 0.1510 0.1450 0.0131
H15 -0.0142 0.2256 0.1690
H16 -0.0901 0.0674 0.1841
H17 -0.2146 0.2285 0.0357
H18 -0.1759 0.0749 -0.0408
H19 -0.0164 0.1770 -0.1538